# Calculated geometry (gas phase, Å, at the energy minimum)

41
C11H18FN8O2P
C -1.6685 1.3451 1.3074
H -1.4847 -0.1710 -0.1523
H 0.5977 2.2685 1.2454
H -0.9660 -3.4994 2.0895
H -1.0393 1.4415 3.3990
H 2.5781 -0.9442 0.4499
O 1.2604 -4.1881 -3.2324
F 0.8980 2.2209 -3.4475
H 2.0168 1.9768 -1.7869
N 0.2855 0.8698 -0.1537
N 0.5549 -0.7764 -2.9613
H 2.3901 -1.5313 2.1255
C 0.0941 -3.2498 2.0704
H -0.4025 -3.0257 -3.4750
H -2.7512 1.9693 -0.3811
N -0.2785 -0.6459 1.5191
O -1.2368 1.2048 -1.9585
N 1.2651 -1.9031 -2.9631
C 2.2107 -1.7584 1.0737
C -0.0599 1.6479 -1.3461
C -0.8565 0.3128 0.5977
P 0.4297 -2.0291 0.7489
H -0.2250 2.7005 -1.0982
C 1.1504 1.5376 -2.2749
N 2.6650 -0.4720 -2.3321
C 0.6588 -3.1637 -3.2501
H 0.6524 -4.1618 1.8616
C -1.6557 1.8191 2.6010
C -2.6035 2.8778 2.6742
N 2.5318 -1.7370 -2.5857
H 1.6742 1.0465 1.2301
H -2.8508 3.4650 3.5409
N -2.5802 2.0884 0.6036
H -0.9137 -0.8749 2.2709
H -1.0586 0.3650 -2.4018
C -3.1520 3.0214 1.4237
C 1.4508 0.1039 -2.5617
N 1.1577 1.6760 0.6293
H 2.7618 -2.6583 0.7960
H 0.3965 -2.8717 3.0489
H -3.8969 3.7034 1.0557

Structure: CP(C)N[C@@H](c1ccc[nH]1)N(N)[C@H](O)[C@H](F)c1nnn(C=O)n1

53
C17H31N3SSi
H 2.5200 1.3230 1.4666
C 1.1731 0.6081 -0.6940
S 1.3594 -2.5270 1.9886
N -1.3696 -1.7477 0.5344
C -2.2701 3.9454 -0.2021
C 2.4264 0.2382 1.4508
H 1.2123 2.5370 -4.0866
N -1.2231 1.1693 -0.4538
H 3.1235 -1.9731 -0.1425
H 0.7992 3.2155 0.8284
C -0.2744 -3.6435 -0.5242
H -1.2301 -3.8388 -1.0104
C 0.0123 2.9648 1.5407
H -0.8611 2.3709 -2.7715
H -3.2252 0.5636 -0.5933
C -0.1639 -4.4852 0.7423
H 2.3287 -0.1133 2.4757
H -0.9983 -4.2704 1.4130
H -1.2431 -2.0538 1.4925
H 2.1299 -1.8046 -1.4328
H -3.1760 3.6908 -0.7545
H 0.3192 0.0793 1.1766
C 2.3776 1.4314 -2.6556
H -2.1450 -0.2311 -1.7264
H 0.3898 2.1920 2.2095
H 0.5234 -3.9265 -1.2100
C 1.1601 -1.7169 0.3575
C 1.2137 -0.1712 0.6094
Si -1.5596 2.4596 0.6827
C 1.1509 -4.2479 1.4656
H -1.5495 4.3602 -0.9093
H -3.7761 1.6329 1.4719
H 3.3589 -0.1676 1.0573
H -0.2809 -1.6231 -1.2146
H -2.6694 1.4355 -2.0264
C -2.7996 1.8194 1.9192
C 1.2106 2.0006 -3.1481
C 0.0028 1.2171 -1.1867
H 3.2687 0.3391 -1.0612
H -2.4554 0.8910 2.3777
H 1.9936 -4.5115 0.8284
H -0.1885 3.8542 2.1415
H -1.4370 -0.7367 0.5516
C 0.0424 1.9002 -2.4081
H -2.9409 2.5521 2.7160
C -0.2068 -2.1393 -0.2501
C -2.3721 0.7229 -1.2513
C 2.3478 0.7568 -1.4428
H -0.2336 -5.5432 0.4789
H 3.3054 1.5184 -3.2031
N 2.2143 -2.2207 -0.5116
H 1.2139 -4.8287 2.3853
H -2.5288 4.7324 0.5089

Structure: C[C@@H](c1ccccc1N(C)[Si](C)(C)C)[C@@]1(N)SCCC[C@H]1N